## Calculated reaction enthalpies from bond strengths (isolated molecules, 298.15 K, bond dissociation enthalpies in kcal/mol, ±0.4 kcal/mol)

formic acid, O=CO + hydrogen, [H][H] → water, O + formaldehyde, C=O; broken O-C in formic acid, O=CO 109.2, H-H in hydrogen, [H][H] 104.1; formed O-H in water, O 118.6, C-H in formaldehyde, C=O 88.1; ΔH 213.3 - 206.7 = 6.6 kcal/mol

C=CC=S + hydrogen peroxide, OO → C=C(O)C=S + water, O; broken C-H in C=CC=S 94.7, O-O in hydrogen peroxide, OO 50.1; formed C-O in C=C(O)C=S 98.9, H-O in water, O 118.6; ΔH 144.8 - 217.5 = -72.7 kcal/mol